Calculated positions (nm), displacements from the relaxed shape (nm), forces (kJ/mol/nm, ±9) and work on the way back, half of force times distance (kJ/mol), distorted molecules. Atoms in the order of the SMILES, hydrogens last

CS(=O)(=O)C[C@](N)(O)c1ccco1:

atom x y z dx dy dz Fx Fy Fz work
C1 -0.2481 0.1274 -0.1837 -0.0062 -0.0004 0.0043 4372 821 -2386 18.8
S2 -0.1825 -0.0348 -0.1813 0.0002 0.0031 0.0009 2040 780 -863 -1.0
O3 -0.2947 -0.1181 -0.1798 0.0011 0.0070 -0.0079 -1916 -1965 42 8.1
O4 -0.0818 -0.0549 -0.2874 0.0080 0.0005 0.0039 -1173 559 1048 2.5
C5 -0.0969 -0.0513 -0.0264 -0.0058 0.0031 0.0037 3824 -2246 -4669 23.2
C6 0.0523 0.0058 -0.0370 0.0006 0.0026 -0.0068 -920 -1279 3438 13.6
N7 0.0412 0.1484 -0.0531 -0.0033 0.0007 -0.0014 2301 1482 -675 2.8
O8 0.1310 -0.0575 -0.1271 -0.0002 -0.0029 0.0018 -1036 273 -2975 3.0
C9 0.1169 -0.0328 0.0994 0.0007 0.0006 -0.0009 -1123 -193 -1083 0.0
C10 0.2131 -0.1187 0.1388 -0.0036 -0.0013 0.0047 1142 -705 -3285 9.3
C11 0.2278 -0.1051 0.2749 -0.0017 0.0031 -0.0017 2202 -1991 1967 6.6
C12 0.1384 -0.0218 0.3207 0.0028 -0.0020 0.0031 -2984 1926 -1383 8.2
O13 0.0573 0.0211 0.2056 -0.0074 -0.0063 -0.0054 1100 668 2624 13.3
H14 -0.3037 0.1344 -0.2751 -0.0072 -0.0004 0.0067 -118 69 -591 1.6
H15 -0.3113 0.1421 -0.1056 -0.0025 -0.0020 -0.0016 -1410 438 2389 0.6
H16 -0.1497 0.1911 -0.1868 0.0070 -0.0038 -0.0010 -2157 -624 248 6.5
H17 -0.1492 -0.0097 0.0446 0.0023 0.0011 -0.0049 -2624 2093 3759 11.1
H18 -0.0921 -0.1607 -0.0184 -0.0052 0.0016 -0.0033 11 268 285 0.3
H19 0.0136 0.1975 0.0325 0.0004 0.0042 -0.0008 -81 -600 -184 1.2
H20 0.1411 0.1824 -0.0692 0.0020 0.0025 -0.0002 -1663 -470 89 2.3
H21 0.0769 -0.0547 -0.2154 -0.0024 0.0004 -0.0045 1167 -197 1695 5.3
H22 0.2749 -0.1784 0.0703 0.0012 -0.0011 0.0047 -426 394 499 -0.7
H23 0.2989 -0.1607 0.3370 -0.0003 -0.0002 -0.0026 -305 422 -324 -0.4
H24 0.1124 0.0225 0.4135 0.0052 0.0034 -0.0001 -222 78 336 0.5

Sum of the work: 136.5 kJ/mol. Energy above the relaxed shape: 136.1 kJ/mol

C[Si](C)(C)[C@H](Br)C[C@H]1CO1:

atom x y z dx dy dz Fx Fy Fz work
C1 0.0438 0.0004 0.2131 0.0017 -0.0081 0.0032 1316 5169 -2714 24.2
Si2 0.1056 -0.0367 0.0425 -0.0014 0.0066 -0.0002 -499 -3316 1458 10.7
C3 0.1747 0.1003 -0.0431 -0.0019 -0.0019 0.0070 1774 2461 -3075 14.8
C4 0.2343 -0.1743 0.0598 -0.0023 0.0018 -0.0025 1161 465 1456 2.7
C5 -0.0370 -0.1276 -0.0508 0.0012 -0.0034 -0.0010 -554 2868 622 5.5
Br6 0.0187 -0.1630 -0.2263 -0.0022 0.0053 0.0066 588 -532 -1621 7.4
C7 -0.1700 -0.0428 -0.0616 0.0023 0.0092 -0.0053 -1201 -3654 4223 29.4
C8 -0.1698 0.0907 -0.1139 -0.0027 0.0047 0.0009 271 -640 -1621 2.6
C9 -0.2677 0.1886 -0.0753 -0.0013 0.0021 0.0025 -1431 828 -457 -1.2
O10 -0.1352 0.1922 -0.0267 -0.0013 0.0003 -0.0030 790 1299 862 1.6
H11 -0.0221 0.0917 0.1948 0.0101 0.0041 -0.0045 251 -1190 472 2.2
H12 -0.0017 -0.0706 0.2643 0.0017 0.0046 0.0013 -2054 -3069 2134 7.4
H13 0.1252 0.0449 0.2700 0.0018 -0.0017 -0.0020 231 -259 209 -0.2
H14 0.1098 0.1895 -0.0576 0.0056 0.0061 -0.0008 119 -658 192 1.8
H15 0.2004 0.0651 -0.1531 -0.0068 -0.0087 -0.0023 -337 609 2021 3.8
H16 0.2702 0.1434 -0.0002 0.0055 0.0036 -0.0025 -914 -771 -313 3.5
H17 0.2750 -0.2032 -0.0357 0.0021 0.0074 -0.0012 37 -345 -364 1.0
H18 0.3249 -0.1374 0.1202 0.0029 0.0004 0.0017 -1155 -265 -746 2.4
H19 0.2004 -0.2636 0.1173 0.0031 -0.0014 0.0009 -33 550 -598 0.7
H20 -0.0552 -0.2226 -0.0055 -0.0008 0.0000 0.0003 -285 -417 349 -0.2
H21 -0.2423 -0.1115 -0.1077 0.0008 0.0005 0.0062 33 510 -486 1.4
H22 -0.2143 -0.0404 0.0499 -0.0030 0.0035 0.0043 985 173 -1960 5.4
H23 -0.1270 0.0908 -0.2122 -0.0081 -0.0046 -0.0007 255 693 -550 2.4
H24 -0.3449 0.1617 -0.0035 -0.0014 0.0014 0.0029 236 10 9 0.1
H25 -0.2979 0.2688 -0.1457 -0.0074 0.0026 0.0013 416 -522 497 1.9

Sum of the work: 131.4 kJ/mol. Energy above the relaxed shape: 129.0 kJ/mol

NC(=O)c1ccnc(CF)n1:

atom x y z dx dy dz Fx Fy Fz work
N1 -0.0197 -0.1246 0.2564 0.0007 -0.0028 0.0026 -3031 5087 2205 5.3
C2 -0.0667 -0.0002 0.2159 0.0064 0.0032 -0.0017 -2597 1035 2325 8.6
O3 -0.1323 0.0758 0.2924 0.0057 0.0061 0.0023 1658 -1595 -1459 1.8
C4 -0.0549 0.0435 0.0705 -0.0104 0.0087 -0.0040 4980 -9062 2269 69.9
C5 -0.0890 0.1514 0.0173 0.0024 -0.0035 -0.0072 -5491 6901 4363 34.4
C6 -0.0559 0.1807 -0.1046 0.0041 -0.0018 0.0033 275 1791 -5523 10.2
N7 0.0115 0.0949 -0.1781 0.0007 -0.0037 0.0054 230 878 -2263 7.7
C8 0.0485 -0.0222 -0.1261 -0.0018 -0.0077 -0.0015 -949 2665 1704 10.7
C9 0.1295 -0.1080 -0.2072 0.0002 -0.0016 0.0066 853 636 -2172 7.6
F10 0.1716 -0.2160 -0.1444 0.0051 0.0051 0.0039 303 -1825 863 2.2
N11 0.0229 -0.0486 -0.0028 -0.0038 0.0024 -0.0035 -1098 -589 2526 3.0
H12 -0.0355 -0.1573 0.3492 -0.0014 -0.0028 0.0017 -65 143 180 0.0
H13 0.0242 -0.1718 0.1925 -0.0076 0.0032 0.0062 2964 -3425 -3969 29.0
H14 -0.1541 0.2216 0.0830 -0.0055 0.0001 -0.0040 1230 -997 -1224 1.0
H15 -0.0956 0.2764 -0.1525 -0.0032 0.0022 0.0027 957 -1360 483 2.4
H16 0.2165 -0.0554 -0.2455 -0.0022 -0.0004 0.0031 120 394 149 0.0
H17 0.0724 -0.1284 -0.2961 0.0039 0.0050 0.0041 -339 -679 -456 3.3

Sum of the work: 197.0 kJ/mol. Energy above the relaxed shape: 189.4 kJ/mol

C#CCSSCCC(=O)O:

atom x y z dx dy dz Fx Fy Fz work
C1 0.1447 0.2529 -0.0283 0.0054 0.0020 -0.0114 -6837 -2479 14209 101.9
C2 0.0875 0.2320 0.0903 0.0000 0.0000 0.0000 3708 1385 -7667 0.0
C3 0.0247 0.2077 0.2192 0.0000 0.0000 0.0000 18 15 -14 0.0
S4 -0.0274 0.0345 0.2438 0.0000 0.0000 0.0000 -21 -35 -14 0.0
S5 -0.1886 0.0180 0.1216 0.0000 0.0000 0.0000 8 -4 8 0.0
C6 -0.1167 -0.0269 -0.0391 0.0000 0.0000 0.0000 -30 -2 -14 0.0
C7 -0.0441 -0.1596 -0.0361 0.0000 0.0000 0.0000 11 -17 29 0.0
C8 0.0210 -0.1904 -0.1680 0.0000 0.0000 0.0000 3 26 11 0.0
O9 0.0262 -0.1165 -0.2629 0.0000 0.0000 0.0000 -5 -4 -11 0.0
O10 0.0757 -0.3136 -0.1686 0.0000 0.0000 0.0000 10 -9 -5 0.0
H11 0.1847 0.2671 -0.1115 0.0000 0.0000 0.0000 3111 1106 -6489 0.0
H12 0.0948 0.2276 0.3004 0.0000 0.0000 0.0000 17 1 -11 0.0
H13 -0.0626 0.2712 0.2328 0.0000 0.0000 0.0000 -2 11 -20 0.0
H14 -0.2027 -0.0307 -0.1062 0.0000 0.0000 0.0000 9 1 7 0.0
H15 -0.0516 0.0530 -0.0728 0.0000 0.0000 0.0000 13 13 -2 0.0
H16 -0.1110 -0.2415 -0.0100 0.0000 0.0000 0.0000 -2 -3 1 0.0
H17 0.0344 -0.1582 0.0399 0.0000 0.0000 0.0000 -5 0 -22 0.0
H18 0.1164 -0.3245 -0.2555 0.0000 0.0000 0.0000 -3 -7 4 0.0

Sum of the work: 101.9 kJ/mol. Energy above the relaxed shape: 103.6 kJ/mol

C#Cc1ccc(Oc2ccccc2)[nH]1:

atom x y z dx dy dz Fx Fy Fz work
C1 0.0961 -0.0543 0.4954 -0.0003 -0.0014 -0.0007 -272 -369 -1561 -0.8
C2 0.0747 -0.0867 0.3797 0.0025 0.0013 -0.0034 211 307 1378 1.9
C3 0.0463 -0.1283 0.2489 0.0018 0.0001 -0.0015 -654 -727 -101 0.5
C4 -0.0347 -0.2336 0.2023 -0.0021 -0.0018 0.0008 1063 1286 135 2.2
C5 -0.0278 -0.2285 0.0635 -0.0031 0.0004 0.0037 -48 -781 -2479 4.7
C6 0.0578 -0.1257 0.0273 0.0007 -0.0020 -0.0004 -530 -35 -271 0.1
O7 0.1005 -0.0784 -0.0925 0.0006 -0.0003 0.0003 -357 140 -373 0.2
C8 0.0275 0.0264 -0.1506 -0.0004 0.0009 -0.0008 -590 -87 1037 0.3
C9 -0.0920 0.0779 -0.0915 -0.0018 0.0033 0.0043 1712 -566 -1385 5.5
C10 -0.1552 0.1801 -0.1589 0.0002 0.0011 0.0022 -545 539 -699 0.5
C11 -0.1079 0.2326 -0.2802 -0.0042 -0.0006 -0.0023 1278 -465 252 2.8
C12 0.0139 0.1838 -0.3303 -0.0009 0.0015 0.0003 -1 73 -458 0.0
C13 0.0813 0.0789 -0.2665 0.0002 0.0006 0.0004 102 270 -276 0.0
N14 0.0989 -0.0638 0.1392 0.0001 -0.0010 -0.0029 -135 -324 969 1.2
H15 0.1118 -0.0229 0.5940 -0.0056 0.0000 -0.0018 122 154 572 0.9
H16 -0.0863 -0.3070 0.2576 0.0014 -0.0055 -0.0045 -343 -310 652 0.9
H17 -0.0728 -0.2974 -0.0118 -0.0001 -0.0027 -0.0015 354 725 935 1.7
H18 -0.1302 0.0323 -0.0034 0.0006 0.0002 0.0018 -294 -89 547 -0.4
H19 -0.2476 0.2200 -0.1215 -0.0002 0.0024 -0.0021 -214 38 275 0.2
H20 -0.1547 0.3142 -0.3326 0.0003 0.0000 -0.0050 -307 -1 152 0.4
H21 0.0580 0.2263 -0.4225 0.0021 0.0027 -0.0010 -395 -280 654 1.1
H22 0.1758 0.0396 -0.3054 0.0027 0.0023 0.0004 -454 135 191 0.4
H23 0.1607 0.0137 0.1462 -0.0003 -0.0023 -0.0002 298 368 -148 0.5

Sum of the work: 24.8 kJ/mol. Energy above the relaxed shape: 24.9 kJ/mol